Conformers of CC(=O)N(C)c1cncc2cccnc12 (computed, gas phase, atoms numbered as in the SMILES, hydrogens last, ±0.1 kcal/mol):

conformer: shape | ΔE (kcal/mol)
1: C1-C2-N4-C5 -171°; C2-N4-C6-C7 110° | 0.00
2: C1-C2-N4-C5 -174°; C2-N4-C6-C7 73° | 0.49
3: C1-C2-N4-C5 -3°; C2-N4-C6-C7 -61° | 2.14